## Interaction energies (computed, isolated molecules, molecules kept rigid in the shapes that they have in contact, zero with the same shapes far apart, ±0.4 kJ/mol)

### O=C=CCCCl and methanethiol, CS, C···S

{"distance_angstrom": 3.18, "interaction_energy_kj_per_mol": -10.1}
{"distance_angstrom": 3.38, "interaction_energy_kj_per_mol": -15.6}
{"distance_angstrom": 3.58, "interaction_energy_kj_per_mol": -16.8}
{"distance_angstrom": 3.78, "interaction_energy_kj_per_mol": -16.1}
{"distance_angstrom": 3.98, "interaction_energy_kj_per_mol": -14.5}
{"distance_angstrom": 4.28, "interaction_energy_kj_per_mol": -11.8}
{"distance_angstrom": 4.58, "interaction_energy_kj_per_mol": -9.3}
{"distance_angstrom": 5.08, "interaction_energy_kj_per_mol": -6.2}
{"distance_angstrom": 5.58, "interaction_energy_kj_per_mol": -4.1}
{"distance_angstrom": 6.58, "interaction_energy_kj_per_mol": -1.9}
{"distance_angstrom": 7.58, "interaction_energy_kj_per_mol": -1.0}
{"distance_angstrom": 9.58, "interaction_energy_kj_per_mol": -0.3}

### CC(=O)NCBr and toluene, Cc1ccccc1, Br···C

{"distance_angstrom": 3.44, "interaction_energy_kj_per_mol": -19.7}
{"distance_angstrom": 3.64, "interaction_energy_kj_per_mol": -29.1}
{"distance_angstrom": 3.84, "interaction_energy_kj_per_mol": -31.4}
{"distance_angstrom": 4.04, "interaction_energy_kj_per_mol": -30.0}
{"distance_angstrom": 4.24, "interaction_energy_kj_per_mol": -27.1}
{"distance_angstrom": 4.54, "interaction_energy_kj_per_mol": -22.1}
{"distance_angstrom": 4.84, "interaction_energy_kj_per_mol": -17.4}
{"distance_angstrom": 5.34, "interaction_energy_kj_per_mol": -11.5}
{"distance_angstrom": 5.84, "interaction_energy_kj_per_mol": -7.6}
{"distance_angstrom": 6.84, "interaction_energy_kj_per_mol": -3.5}
{"distance_angstrom": 7.84, "interaction_energy_kj_per_mol": -1.8}
{"distance_angstrom": 9.84, "interaction_energy_kj_per_mol": -0.6}

### C#C/C=C/C=O and hydrogen fluoride, F, O···H

{"distance_angstrom": 1.29, "interaction_energy_kj_per_mol": -3.3}
{"distance_angstrom": 1.49, "interaction_energy_kj_per_mol": -34.1}
{"distance_angstrom": 1.69, "interaction_energy_kj_per_mol": -40.3}
{"distance_angstrom": 1.89, "interaction_energy_kj_per_mol": -37.3}
{"distance_angstrom": 2.09, "interaction_energy_kj_per_mol": -31.5}
{"distance_angstrom": 2.39, "interaction_energy_kj_per_mol": -23.0}
{"distance_angstrom": 2.69, "interaction_energy_kj_per_mol": -16.5}
{"distance_angstrom": 3.19, "interaction_energy_kj_per_mol": -9.7}
{"distance_angstrom": 3.69, "interaction_energy_kj_per_mol": -6.1}
{"distance_angstrom": 4.69, "interaction_energy_kj_per_mol": -2.8}
{"distance_angstrom": 5.69, "interaction_energy_kj_per_mol": -1.5}
{"distance_angstrom": 7.69, "interaction_energy_kj_per_mol": -0.6}

### pyridinium, c1cc[nH+]cc1 and acetonitrile, CC#N, H···N

{"distance_angstrom": 1.36, "interaction_energy_kj_per_mol": -53.5}
{"distance_angstrom": 1.56, "interaction_energy_kj_per_mol": -86.2}
{"distance_angstrom": 1.76, "interaction_energy_kj_per_mol": -93.5}
{"distance_angstrom": 1.96, "interaction_energy_kj_per_mol": -89.6}
{"distance_angstrom": 2.16, "interaction_energy_kj_per_mol": -81.6}
{"distance_angstrom": 2.46, "interaction_energy_kj_per_mol": -68.6}
{"distance_angstrom": 2.76, "interaction_energy_kj_per_mol": -57.2}
{"distance_angstrom": 3.26, "interaction_energy_kj_per_mol": -43.3}
{"distance_angstrom": 3.76, "interaction_energy_kj_per_mol": -34.1}
{"distance_angstrom": 4.76, "interaction_energy_kj_per_mol": -23.2}
{"distance_angstrom": 5.76, "interaction_energy_kj_per_mol": -16.9}
{"distance_angstrom": 7.76, "interaction_energy_kj_per_mol": -10.4}